## Effects of one substituent (calculated, gas phase, 298.15 K, machine-learned potential, ±0.5 kcal/mol)

### Deprotonation enthalpy

substituent	molecule	product	deprotonation enthalpy (kcal/mol)
formyl	O=CCC(=O)Br	O=C[CH-]C(=O)Br	318.6
carbamoyl	NC(=O)CC(=O)Br	NC(=O)[CH-]C(=O)Br	324.5
methoxycarbonyl	COC(=O)CC(=O)Br	COC(=O)[CH-]C(=O)Br	326.0
methylsulfinyl	CS(=O)CC(=O)Br	CS(=O)[CH-]C(=O)Br	327.2
4-chlorophenyl	O=C(Br)Cc1ccc(Cl)cc1	O=C(Br)[CH-]c1ccc(Cl)cc1	328.1
4-fluorophenyl	O=C(Br)Cc1ccc(F)cc1	O=C(Br)[CH-]c1ccc(F)cc1	330.4
phenyl	O=C(Br)Cc1ccccc1	O=C(Br)[CH-]c1ccccc1	332.2
carboxymethyl	O=C(O)CCC(=O)Br	O=C(Br)[CH-]CC(=O)O	333.1
vinyl	C=CCC(=O)Br	C=C[CH-]C(=O)Br	334.1
propynyl	CC#CCC(=O)Br	CC#C[CH-]C(=O)Br	334.5
trifluoromethoxy	O=C(Br)COC(F)(F)F	O=C(Br)[CH-]OC(F)(F)F	334.6
cyanomethyl	N#CCCC(=O)Br	N#CC[CH-]C(=O)Br	335.3
dimethylphosphino	CP(C)CC(=O)Br	CP(C)[CH-]C(=O)Br	335.6
acetamido	CC(=O)NCC(=O)Br	CC(=O)N[CH-]C(=O)Br	335.8
oxiranyl	O=C(Br)CC1CO1	O=C(Br)[CH-]C1CO1	337.6
acetoxy	CC(=O)OCC(=O)Br	CC(=O)O[CH-]C(=O)Br	341.1
propargyl	C#CCCC(=O)Br	C#CC[CH-]C(=O)Br	343.2
dimethylamino	CN(C)CC(=O)Br	CN(C)[CH-]C(=O)Br	345.6
amino	NCC(=O)Br	N[CH-]C(=O)Br	347.0

### Proton affinity

substituent	molecule	product	proton affinity (kcal/mol)
nitro	O=C(O)CC(O)C[N+](=O)[O-]	O=C(O)CC([OH2+])C[N+](=O)[O-]	198.5
hydroxy	O=C(O)CC(O)CO	O=C(O)CC([OH2+])CO	203.5
tert-butyl	CC(C)(C)CC(O)CC(=O)O	CC(C)(C)CC([OH2+])CC(=O)O	206.1
formyl	O=CCC(O)CC(=O)O	O=CCC([OH2+])CC(=O)O	206.2
methylsulfonyl	CS(=O)(=O)CC(O)CC(=O)O	CS(=O)(=O)CC([OH2+])CC(=O)O	206.2
phenyl	O=C(O)CC(O)Cc1ccccc1	O=C(O)CC([OH2+])Cc1ccccc1	206.5
cyclopropyl	O=C(O)CC(O)CC1CC1	O=C(O)CC([OH2+])CC1CC1	206.9
methoxy	COCC(O)CC(=O)O	COCC([OH2+])CC(=O)O	207.8
carboxy	O=C(O)CC(O)CC(=O)O	O=C(O)CC([OH2+])CC(=O)O	208.0
acetyl	CC(=O)CC(O)CC(=O)O	CC(=O)CC([OH2+])CC(=O)O	211.4
methoxycarbonyl	COC(=O)CC(O)CC(=O)O	COC(=O)CC([OH2+])CC(=O)O	211.5
acetoxy	CC(=O)OCC(O)CC(=O)O	CC(=O)OCC([OH2+])CC(=O)O	212.2
hydroxymethyl	O=C(O)CC(O)CCO	O=C(O)CC([OH2+])CCO	213.5